**Enthalpies of isomers (computed, gas phase, 298.15 K)**

**C16H26FN2P (±0.3 kcal/mol)**

isomer,ΔH relative to the lowest isomer listed (kcal/mol)
CC[C@]1(F)CC[C@@H](C(C)(C)C)c2c(P(C)C)cnnc21,0.1
CC[C@]1(F)CC[C@H](C(C)(C)C)c2c(P(C)C)cnnc21,0.0

**C15H12N2O2S2 (±0.3 kcal/mol)**

isomer,ΔH relative to the lowest isomer listed (kcal/mol)
Oc1cc(CS[C@H]2c3ncc4ccccc4c3[C@@H]2O)ns1,1.6
Oc1cc(CS[C@H]2c3ncc4ccccc4c3[C@H]2O)ns1,0.0

**C9H17NO2S (±0.2 kcal/mol)**

isomer,ΔH relative to the lowest isomer listed (kcal/mol)
CCO[C@H]1CCC[C@H]1SCC(N)=O,0.4
CCO[C@H]1CCC[C@@H]1SCC(N)=O,0.0

**C11H8FNO2S (±0.7 kcal/mol)**

isomer,ΔH relative to the lowest isomer listed (kcal/mol)
O=[N+]([O-])c1ccc(-c2ccc(CF)s2)cc1,70.9
O=S(=O)(c1ccccc1)c1ccncc1F,28.6
O=Cc1ccc(COc2cscn2)c(F)c1,24.7
O=C(O)N(c1ccc(F)cc1)c1cccs1,0.0

**C11H8ClNO2 (±0.7 kcal/mol)**

isomer,ΔH relative to the lowest isomer listed (kcal/mol)
CC(=O)c1cc(-c2ccc(Cl)cc2)no1,41.5
COC(=O)c1ccc2ccc(Cl)cc2n1,4.0
CC(=O)Oc1ccc2ccc(Cl)nc2c1,0.0

**C8H15NOS (±0.2 kcal/mol)**

isomer,ΔH relative to the lowest isomer listed (kcal/mol)
C1COCS[C@H]2NCC[C@@H]2C1,2.4
C1COCS[C@H]2NCC[C@H]2C1,0.0

**C6H11NOS (±0.19 kcal/mol)**

isomer,ΔH relative to the lowest isomer listed (kcal/mol)
CN(C)[C@H](C=O)/C=C/S,1.2
CN(C)[C@H](C=O)/C=C\S,0.0

**C8H12O2 (±0.2 kcal/mol)**

isomer,ΔH relative to the lowest isomer listed (kcal/mol)
C=C[C@H](C=O)/C=C/CCO,0.2
C=C[C@H](C=O)/C=C\CCO,0.0